Proton affinities of COc1ccc(C=[N+](C)[O-])cc1 (computed, isolated molecules, 298.15 K, machine-learned potential, ±0.5 kcal/mol):

ion formed                     atom  proton affinity (kcal/mol)
C[OH+]c1ccc(C=[N+](C)[O-])cc1  O     188.6